Conformers (calculated, gas phase, atoms numbered as in the SMILES, hydrogens last, from a machine-learned potential, ±0.1 kcal/mol)

**CC(C)(C)C/C=C\C(=O)CCl**

| conformer | shape | relative energy (kcal/mol) |
| --- | --- | --- |
| 1 | C1-C2-C5-C6 57°; C2-C5-C6-C7 103°; C6-C7-C8-O9 -4°; C7-C8-C10-Cl11 60° | 0.00 |
| 2 | C1-C2-C5-C6 57°; C2-C5-C6-C7 109°; C6-C7-C8-O9 -14°; C7-C8-C10-Cl11 -53° | 0.02 |
| 3 | C1-C2-C5-C6 58°; C2-C5-C6-C7 103°; C6-C7-C8-O9 0°; C7-C8-C10-Cl11 61° | 0.02 |
| 4 | C1-C2-C5-C6 65°; C2-C5-C6-C7 146°; C6-C7-C8-O9 16°; C7-C8-C10-Cl11 53° | 0.68 |
| 5 | C1-C2-C5-C6 -177°; C2-C5-C6-C7 158°; C6-C7-C8-O9 9°; C7-C8-C10-Cl11 -60° | 0.85 |

**CP(C)C1=C[C@@H]1C1CC1**

| conformer | shape | relative energy (kcal/mol) |
| --- | --- | --- |
| 1 | C1-P2-C4-C5 133°; C5-C6-C7-C8 -9° | 0.00 |
| 2 | C1-P2-C4-C5 31°; C5-C6-C7-C8 -169° | 0.33 |
| 3 | C1-P2-C4-C5 -31°; C5-C6-C7-C8 -6° | 0.46 |
| 4 | C1-P2-C4-C5 33°; C5-C6-C7-C8 -58° | 0.52 |
| 5 | C1-P2-C4-C5 -38°; C5-C6-C7-C8 116° | 0.64 |

**C=CCC/C=C/P(C)C**

| conformer | shape | relative energy (kcal/mol) |
| --- | --- | --- |
| 1 | C1-C2-C3-C4 117°; C2-C3-C4-C5 176°; C3-C4-C5-C6 118°; C5-C6-P7-C8 -130° | 0.00 |
| 2 | C1-C2-C3-C4 119°; C2-C3-C4-C5 -179°; C3-C4-C5-C6 -117°; C5-C6-P7-C8 130° | 0.08 |
| 3 | C1-C2-C3-C4 119°; C2-C3-C4-C5 -66°; C3-C4-C5-C6 117°; C5-C6-P7-C8 -134° | 0.13 |
| 4 | C1-C2-C3-C4 -1°; C2-C3-C4-C5 74°; C3-C4-C5-C6 1°; C5-C6-P7-C8 131° | 0.92 |

**C=CCC/C=C\P(C)C**

| conformer | shape | relative energy (kcal/mol) |
| --- | --- | --- |
| 1 | C1-C2-C3-C4 119°; C2-C3-C4-C5 -70°; C3-C4-C5-C6 106°; C5-C6-P7-C8 139° | 0.00 |
| 2 | C1-C2-C3-C4 118°; C2-C3-C4-C5 179°; C3-C4-C5-C6 -114°; C5-C6-P7-C8 -129° | 0.46 |
| 3 | C1-C2-C3-C4 118°; C2-C3-C4-C5 176°; C3-C4-C5-C6 118°; C5-C6-P7-C8 130° | 0.56 |
| 4 | C1-C2-C3-C4 118°; C2-C3-C4-C5 177°; C3-C4-C5-C6 113°; C5-C6-P7-C8 179° | 1.06 |

**CC(=O)[C@@](/C=N/O)(CC=O)Sc1nc(S(C)(=O)=O)[nH]c1[C@H](N)NN**

| conformer | shape | relative energy (kcal/mol) |
| --- | --- | --- |
| 1 | C1-C2-C4-C5 5°; C2-C4-C5-N6 124°; C5-N6-O7-H29 178°; C2-C4-C8-C9 -60°; C4-C8-C9-O10 17°; hydrogen bond N23-H···O3 2.11 Å | 0.00 |
| 2 | C1-C2-C4-C5 9°; C2-C4-C5-N6 146°; C5-N6-O7-H29 -168°; C2-C4-C8-C9 -62°; C4-C8-C9-O10 10°; hydrogen bond O7-H···O17 2.22 Å | 0.74 |
| 3 | C1-C2-C4-C5 24°; C2-C4-C5-N6 120°; C5-N6-O7-H29 177°; C2-C4-C8-C9 164°; C4-C8-C9-O10 119° | 3.35 |
| 4 | C1-C2-C4-C5 73°; C2-C4-C5-N6 5°; C5-N6-O7-H29 -179°; C2-C4-C8-C9 60°; C4-C8-C9-O10 131°; hydrogen bond N22-H···O10 2.19 Å | 5.34 |

**CC(=O)[C@@](/C=N\O)(CC=O)Sc1nc(S(C)(=O)=O)[nH]c1[C@@H](N)NN**

| conformer | shape | relative energy (kcal/mol) |
| --- | --- | --- |
| 1 | C1-C2-C4-C5 119°; C2-C4-C5-N6 -48°; C5-N6-O7-H29 174°; C2-C4-C8-C9 57°; C4-C8-C9-O10 -12° | 0.00 |
| 2 | C1-C2-C4-C5 22°; C2-C4-C5-N6 62°; C5-N6-O7-H29 178°; C2-C4-C8-C9 72°; C4-C8-C9-O10 127° | 1.90 |
| 3 | C1-C2-C4-C5 -159°; C2-C4-C5-N6 174°; C5-N6-O7-H29 175°; C2-C4-C8-C9 -73°; C4-C8-C9-O10 107° | 2.99 |
| 4 | C1-C2-C4-C5 7°; C2-C4-C5-N6 150°; C5-N6-O7-H29 -179°; C2-C4-C8-C9 -71°; C4-C8-C9-O10 15° | 8.26 |
| 5 | C1-C2-C4-C5 155°; C2-C4-C5-N6 145°; C5-N6-O7-H29 -172°; C2-C4-C8-C9 -72°; C4-C8-C9-O10 175° | 8.45 |